Proton affinities of OCc1cccc(OCS)c1, computed (isolated molecules, 298.15 K, ±2 kJ/mol)

| ion formed | atom | proton affinity (kJ/mol) |
| --- | --- | --- |
| OCc1cccc(OC[SH2+])c1 | S | 808 |
| [OH2+]Cc1cccc(OCS)c1 | O | 807 |
| OCc1cccc([OH+]CS)c1 | O | 805 |